## Computed conformers (isolated molecules, atoms numbered as in the SMILES, hydrogens last, ±0.4 kJ/mol)

### COCC/N=C\[SiH3]

conformer,shape,energy above the lowest (kJ/mol)
1,C1-O2-C3-C4 171°; O2-C3-C4-N5 -71°; C3-C4-N5-C6 87°,0.00
2,C1-O2-C3-C4 179°; O2-C3-C4-N5 177°; C3-C4-N5-C6 109°,6.03
3,C1-O2-C3-C4 -96°; O2-C3-C4-N5 -73°; C3-C4-N5-C6 88°,6.92
4,C1-O2-C3-C4 180°; O2-C3-C4-N5 180°; C3-C4-N5-C6 -180°,8.10
5,C1-O2-C3-C4 -81°; O2-C3-C4-N5 177°; C3-C4-N5-C6 110°,10.56

### COCC/N=C\[Si](C)(C)C

conformer,shape,energy above the lowest (kJ/mol)
1,C1-O2-C3-C4 171°; O2-C3-C4-N5 -73°; C3-C4-N5-C6 97°; N5-C6-Si7-C8 15°,0.00
2,C1-O2-C3-C4 175°; O2-C3-C4-N5 -72°; C3-C4-N5-C6 120°; N5-C6-Si7-C8 179°,0.22
3,C1-O2-C3-C4 -179°; O2-C3-C4-N5 179°; C3-C4-N5-C6 111°; N5-C6-Si7-C8 67°,2.04

### COC/N=C\C(N)=O

conformer,shape,energy above the lowest (kJ/mol)
1,C1-O2-C3-N4 -68°; O2-C3-N4-C5 -79°; N4-C5-C6-N7 44°; C5-C6-N7-H15 -4°; hydrogen bond N7-H···O2 1.96 Å,0.00
2,C1-O2-C3-N4 -68°; O2-C3-N4-C5 -172°; N4-C5-C6-N7 176°; C5-C6-N7-H15 -5°,0.17
3,C1-O2-C3-N4 89°; O2-C3-N4-C5 10°; N4-C5-C6-N7 87°; C5-C6-N7-H15 -174°,6.55
4,C1-O2-C3-N4 66°; O2-C3-N4-C5 154°; N4-C5-C6-N7 41°; C5-C6-N7-H15 172°,11.78
5,C1-O2-C3-N4 -67°; O2-C3-N4-C5 160°; N4-C5-C6-N7 52°; C5-C6-N7-H15 11°,12.37